Calculated geometry (isolated molecules, Å, at the energy minimum)

25
C6H15NOSi2
H -2.239 2.078 0.756
C 0.054 0.170 2.159
H 0.874 3.117 -0.435
H -0.363 0.831 2.921
H -2.448 0.469 0.078
C 0.789 -0.009 -0.879
C 0.627 -1.527 -0.982
H 0.449 0.411 -1.830
H -1.178 -3.545 -1.481
H 2.139 -1.698 -2.215
H 1.944 2.463 0.806
H -1.897 1.794 -0.949
O 1.239 -2.036 -2.173
C 0.899 2.620 0.536
Si -1.183 -2.113 -1.150
Si -0.040 1.007 0.498
H -1.879 -1.883 0.128
H -0.511 -0.762 2.182
C -1.820 1.359 0.049
H -1.802 -1.313 -2.221
H 0.465 3.301 1.269
H 1.081 -0.065 2.438
N 1.702 -2.695 1.116
C 1.234 -2.179 0.191
H 1.863 0.205 -0.813
SMILES: C[Si](C)(C)C[C@](O)([SiH3])C#N

29
C12H13NO3
O -0.505 3.506 4.019
O 0.528 2.096 -0.264
C -0.344 0.030 -1.788
C -0.435 -3.395 -3.442
N 2.856 0.543 1.659
C -0.600 -0.994 -2.693
H -0.650 1.043 -2.003
C 1.865 0.680 1.078
C -0.304 1.487 2.830
H 0.808 -3.569 -1.026
H -0.502 -4.366 -2.956
C -0.193 -2.303 -2.439
H 0.671 1.208 3.239
C 0.737 -1.545 -0.335
C 0.477 -2.562 -1.244
C 0.328 -0.241 -0.601
C -0.337 2.986 2.798
H -0.690 -0.281 1.730
H -0.473 4.467 3.922
H -1.039 1.162 3.565
C 0.545 0.870 0.416
H -1.473 1.127 1.033
C -0.554 0.775 1.503
H 1.275 -1.771 0.578
H -1.122 -0.769 -3.614
H 0.320 2.794 0.378
H 0.381 -3.441 -4.164
O -0.215 3.687 1.819
H -1.356 -3.223 -3.996
SMILES: Cc1ccc([C@](O)(C#N)CCC(=O)O)cc1

30
C14H13NOS
C -1.491 -0.385 -1.251
C 3.384 -0.592 1.623
H -1.769 0.573 -3.143
C 0.186 -2.332 0.620
H 1.941 -1.752 2.841
H 0.031 -2.690 -0.397
H -2.961 -1.820 0.861
H -0.419 1.153 1.570
C -1.113 -0.234 0.084
C -0.724 1.021 0.541
H -0.402 3.076 0.041
C -1.050 -1.471 0.958
C -1.477 0.705 -2.109
H -1.792 -1.358 -1.614
C -1.086 1.968 -1.661
C -0.995 -1.098 2.392
C -1.095 3.148 -2.591
O -2.155 -2.332 0.745
N -0.962 -0.829 3.516
H -0.776 2.860 -3.592
H -2.098 3.568 -2.673
H 4.098 -0.312 2.381
H -0.434 3.934 -2.233
H 0.178 -3.197 1.282
C -0.712 2.107 -0.328
H 4.282 0.341 -0.156
C 2.223 -1.374 1.869
C 1.481 -1.598 0.740
S 2.206 -0.844 -0.625
C 3.502 -0.237 0.309
SMILES: Cc1ccc([C@](O)(C#N)Cc2cccs2)cc1

25
C10H12N2O
H -1.710 -1.366 -0.513
O -1.951 1.650 -0.937
C 2.023 -0.786 0.223
H -1.035 1.000 2.220
H -2.282 0.164 1.291
N -2.680 2.696 1.020
H 2.370 -2.992 -2.307
H 3.071 -0.617 0.434
H -3.516 2.126 1.006
C 0.302 -1.980 -0.931
H -1.280 1.053 -1.288
C 1.065 0.004 0.846
H -0.006 -2.753 -1.624
C 2.697 -2.659 -1.324
C -0.292 -0.189 0.588
H -2.873 3.540 0.496
C -0.408 2.839 0.403
C -1.331 0.694 1.218
H 1.375 0.781 1.532
C 1.658 -1.790 -0.675
H 2.891 -3.547 -0.721
N 0.549 3.487 0.388
H 3.638 -2.125 -1.439
C -0.660 -1.194 -0.307
C -1.615 1.967 0.403
SMILES: Cc1ccc(C[C@](N)(O)C#N)cc1

26
C11H12FNO
C -2.622 -2.579 1.103
C 0.694 -0.150 -1.225
H 2.803 3.583 -1.549
H 0.705 -1.090 -1.760
H 2.631 0.427 -1.927
C -0.239 -2.669 0.530
H -1.741 -1.320 -1.210
H 3.135 3.411 0.170
C -0.410 0.184 -0.440
H 3.887 2.314 -0.990
N 0.642 -3.371 0.268
C -0.390 1.398 0.249
H -1.244 1.683 0.852
C 0.704 2.252 0.157
H -3.430 -1.901 1.371
C 2.975 2.857 -0.753
C -1.362 -1.757 0.858
H 0.697 3.189 0.699
C -1.571 -0.758 -0.292
O -1.127 -1.111 2.087
F -2.967 -3.256 -0.046
H -2.453 -3.300 1.900
H -0.430 -0.459 1.952
C 1.807 1.920 -0.628
H -2.480 -0.202 -0.059
C 1.783 0.707 -1.315
SMILES: Cc1ccc(C[C@](O)(C#N)CF)cc1